**Computed enthalpies of homolysis (isolated molecules, 298.15 K, ±2 kJ/mol)**

O=C(NCS)c1cccc([N+](=O)[O-])c1

{"bond": "C-N", "radicals_formed": "O=[C]c1cccc([N+](=O)[O-])c1 + [NH]CS", "enthalpy_of_homolysis_kj_per_mol": 408}
{"bond": "C-N", "radicals_formed": "[NH]C(=O)c1cccc([N+](=O)[O-])c1 + [CH2]S", "enthalpy_of_homolysis_kj_per_mol": 376}
{"bond": "C-S", "radicals_formed": "[CH2]NC(=O)c1cccc([N+](=O)[O-])c1 + sulfanyl radical ([SH])", "enthalpy_of_homolysis_kj_per_mol": 287}
{"bond": "C-C", "radicals_formed": "O=[C]NCS + O=[N+]([O-])c1c[c]ccc1", "enthalpy_of_homolysis_kj_per_mol": 429}
{"bond": "N-H", "radicals_formed": "O=C([N]CS)c1cccc([N+](=O)[O-])c1 + hydrogen atom ([H])", "enthalpy_of_homolysis_kj_per_mol": 445}
{"bond": "C-H", "radicals_formed": "O=C(N[CH]S)c1cccc([N+](=O)[O-])c1 + hydrogen atom ([H])", "enthalpy_of_homolysis_kj_per_mol": 385}
{"bond": "S-H", "radicals_formed": "O=C(NC[S])c1cccc([N+](=O)[O-])c1 + hydrogen atom ([H])", "enthalpy_of_homolysis_kj_per_mol": 370}
{"bond": "C-H", "radicals_formed": "O=C(NCS)c1[c]ccc([N+](=O)[O-])c1 + hydrogen atom ([H])", "enthalpy_of_homolysis_kj_per_mol": 471}
{"bond": "C-H", "radicals_formed": "O=C(NCS)c1c[c]cc([N+](=O)[O-])c1 + hydrogen atom ([H])", "enthalpy_of_homolysis_kj_per_mol": 476}
{"bond": "C-H", "radicals_formed": "O=C(NCS)c1cc[c]c([N+](=O)[O-])c1 + hydrogen atom ([H])", "enthalpy_of_homolysis_kj_per_mol": 485}
{"bond": "C-H", "radicals_formed": "O=C(NCS)c1[c]c([N+](=O)[O-])ccc1 + hydrogen atom ([H])", "enthalpy_of_homolysis_kj_per_mol": 476}
{"bond": "C-N", "radicals_formed": "O=C(NCS)c1c[c]ccc1 + O=[N+][O-]", "enthalpy_of_homolysis_kj_per_mol": 305}

O=C(NC[N+](=O)[O-])c1cccc(C2CC2)c1

{"bond": "C-N", "radicals_formed": "O=[C]c1cccc(C2CC2)c1 + [NH]C[N+](=O)[O-]", "enthalpy_of_homolysis_kj_per_mol": 401}
{"bond": "C-N", "radicals_formed": "[NH]C(=O)c1cccc(C2CC2)c1 + [CH2][N+](=O)[O-]", "enthalpy_of_homolysis_kj_per_mol": 401}
{"bond": "C-C", "radicals_formed": "O=[C]NC[N+](=O)[O-] + [c]1cccc(C2CC2)c1", "enthalpy_of_homolysis_kj_per_mol": 437}
{"bond": "C-C", "radicals_formed": "O=C(NC[N+](=O)[O-])c1c[c]ccc1 + [CH]1CC1", "enthalpy_of_homolysis_kj_per_mol": 476}
{"bond": "N-H", "radicals_formed": "O=C([N]C[N+](=O)[O-])c1cccc(C2CC2)c1 + hydrogen atom ([H])", "enthalpy_of_homolysis_kj_per_mol": 465}
{"bond": "C-H", "radicals_formed": "O=C(N[CH][N+](=O)[O-])c1cccc(C2CC2)c1 + hydrogen atom ([H])", "enthalpy_of_homolysis_kj_per_mol": 366}
{"bond": "C-H", "radicals_formed": "O=C(NC[N+](=O)[O-])c1[c]ccc(C2CC2)c1 + hydrogen atom ([H])", "enthalpy_of_homolysis_kj_per_mol": 466}
{"bond": "C-H", "radicals_formed": "O=C(NC[N+](=O)[O-])c1c[c]cc(C2CC2)c1 + hydrogen atom ([H])", "enthalpy_of_homolysis_kj_per_mol": 473}
{"bond": "C-H", "radicals_formed": "O=C(NC[N+](=O)[O-])c1cc[c]c(C2CC2)c1 + hydrogen atom ([H])", "enthalpy_of_homolysis_kj_per_mol": 473}
{"bond": "C-H", "radicals_formed": "O=C(NC[N+](=O)[O-])c1cccc([C]2CC2)c1 + hydrogen atom ([H])", "enthalpy_of_homolysis_kj_per_mol": 411}
{"bond": "C-H", "radicals_formed": "O=C(NC[N+](=O)[O-])c1cccc(C2[CH]C2)c1 + hydrogen atom ([H])", "enthalpy_of_homolysis_kj_per_mol": 453}
{"bond": "C-H", "radicals_formed": "O=C(NC[N+](=O)[O-])c1[c]c(C2CC2)ccc1 + hydrogen atom ([H])", "enthalpy_of_homolysis_kj_per_mol": 464}
{"bond": "C-N", "radicals_formed": "[CH2]NC(=O)c1cccc(C2CC2)c1 + O=[N+][O-]", "enthalpy_of_homolysis_kj_per_mol": 231}

O=C(NC[N+](=O)[O-])c1cccc(CO)c1

{"bond": "C-N", "radicals_formed": "O=[C]c1cccc(CO)c1 + [NH]C[N+](=O)[O-]", "enthalpy_of_homolysis_kj_per_mol": 401}
{"bond": "C-N", "radicals_formed": "[NH]C(=O)c1cccc(CO)c1 + [CH2][N+](=O)[O-]", "enthalpy_of_homolysis_kj_per_mol": 400}
{"bond": "C-C", "radicals_formed": "O=[C]NC[N+](=O)[O-] + OCc1c[c]ccc1", "enthalpy_of_homolysis_kj_per_mol": 435}
{"bond": "C-C", "radicals_formed": "O=C(NC[N+](=O)[O-])c1c[c]ccc1 + [CH2]O", "enthalpy_of_homolysis_kj_per_mol": 417}
{"bond": "C-O", "radicals_formed": "[CH2]c1cccc(C(=O)NC[N+](=O)[O-])c1 + hydroxyl radical ([OH])", "enthalpy_of_homolysis_kj_per_mol": 342}
{"bond": "N-H", "radicals_formed": "O=C([N]C[N+](=O)[O-])c1cccc(CO)c1 + hydrogen atom ([H])", "enthalpy_of_homolysis_kj_per_mol": 464}
{"bond": "C-H", "radicals_formed": "O=C(N[CH][N+](=O)[O-])c1cccc(CO)c1 + hydrogen atom ([H])", "enthalpy_of_homolysis_kj_per_mol": 366}
{"bond": "C-H", "radicals_formed": "O=C(NC[N+](=O)[O-])c1[c]ccc(CO)c1 + hydrogen atom ([H])", "enthalpy_of_homolysis_kj_per_mol": 466}
{"bond": "C-H", "radicals_formed": "O=C(NC[N+](=O)[O-])c1c[c]cc(CO)c1 + hydrogen atom ([H])", "enthalpy_of_homolysis_kj_per_mol": 473}
{"bond": "C-H", "radicals_formed": "O=C(NC[N+](=O)[O-])c1cc[c]c(CO)c1 + hydrogen atom ([H])", "enthalpy_of_homolysis_kj_per_mol": 472}
{"bond": "C-H", "radicals_formed": "O=C(NC[N+](=O)[O-])c1cccc([CH]O)c1 + hydrogen atom ([H])", "enthalpy_of_homolysis_kj_per_mol": 346}
{"bond": "O-H", "radicals_formed": "[O]Cc1cccc(C(=O)NC[N+](=O)[O-])c1 + hydrogen atom ([H])", "enthalpy_of_homolysis_kj_per_mol": 439}
{"bond": "C-H", "radicals_formed": "O=C(NC[N+](=O)[O-])c1[c]c(CO)ccc1 + hydrogen atom ([H])", "enthalpy_of_homolysis_kj_per_mol": 467}
{"bond": "C-N", "radicals_formed": "[CH2]NC(=O)c1cccc(CO)c1 + O=[N+][O-]", "enthalpy_of_homolysis_kj_per_mol": 230}

O=C(NC[N+](=O)[O-])c1cccc(F)c1

{"bond": "C-N", "radicals_formed": "O=[C]c1cccc(F)c1 + [NH]C[N+](=O)[O-]", "enthalpy_of_homolysis_kj_per_mol": 400}
{"bond": "C-N", "radicals_formed": "[NH]C(=O)c1cccc(F)c1 + [CH2][N+](=O)[O-]", "enthalpy_of_homolysis_kj_per_mol": 399}
{"bond": "C-C", "radicals_formed": "O=[C]NC[N+](=O)[O-] + Fc1c[c]ccc1", "enthalpy_of_homolysis_kj_per_mol": 432}
{"bond": "C-F", "radicals_formed": "O=C(NC[N+](=O)[O-])c1c[c]ccc1 + fluorine atom ([F])", "enthalpy_of_homolysis_kj_per_mol": 528}
{"bond": "N-H", "radicals_formed": "O=C([N]C[N+](=O)[O-])c1cccc(F)c1 + hydrogen atom ([H])", "enthalpy_of_homolysis_kj_per_mol": 459}
{"bond": "C-H", "radicals_formed": "O=C(N[CH][N+](=O)[O-])c1cccc(F)c1 + hydrogen atom ([H])", "enthalpy_of_homolysis_kj_per_mol": 368}
{"bond": "C-H", "radicals_formed": "O=C(NC[N+](=O)[O-])c1[c]ccc(F)c1 + hydrogen atom ([H])", "enthalpy_of_homolysis_kj_per_mol": 469}
{"bond": "C-H", "radicals_formed": "O=C(NC[N+](=O)[O-])c1c[c]cc(F)c1 + hydrogen atom ([H])", "enthalpy_of_homolysis_kj_per_mol": 475}
{"bond": "C-H", "radicals_formed": "O=C(NC[N+](=O)[O-])c1cc[c]c(F)c1 + hydrogen atom ([H])", "enthalpy_of_homolysis_kj_per_mol": 484}
{"bond": "C-H", "radicals_formed": "O=C(NC[N+](=O)[O-])c1[c]c(F)ccc1 + hydrogen atom ([H])", "enthalpy_of_homolysis_kj_per_mol": 477}
{"bond": "C-N", "radicals_formed": "[CH2]NC(=O)c1cccc(F)c1 + O=[N+][O-]", "enthalpy_of_homolysis_kj_per_mol": 229}